Conformers, calculated (gas phase, atoms numbered as in the SMILES, hydrogens last, ±0.1 kcal/mol)

**CC(C)(C)C/N=C\c1ccco1**

conformer: shape, energy above the lowest (kcal/mol)
- 1: C1-C2-C5-N6 -60°; C2-C5-N6-C7 -179°; N6-C7-C8-C9 0°, 0.00
- 2: C1-C2-C5-N6 180°; C2-C5-N6-C7 180°; N6-C7-C8-C9 180°, 0.98
- 3: C1-C2-C5-N6 177°; C2-C5-N6-C7 112°; N6-C7-C8-C9 176°, 1.97
- 4: C1-C2-C5-N6 -62°; C2-C5-N6-C7 114°; N6-C7-C8-C9 -16°, 2.29

**COc1nn[nH]c1NCNN**

- 1: C1-O2-C3-N4 7°; N6-C7-N8-C9 102°; C7-N8-C9-N10 63°; N8-C9-N10-N11 55°; C9-N10-N11-H20 -98°, 0.00
- 2: C1-O2-C3-N4 2°; N6-C7-N8-C9 48°; C7-N8-C9-N10 -72°; N8-C9-N10-N11 -73°; C9-N10-N11-H20 77°, 1.49
- 3: C1-O2-C3-N4 0°; N6-C7-N8-C9 -45°; C7-N8-C9-N10 75°; N8-C9-N10-N11 179°; C9-N10-N11-H20 -87°, 2.79
- 4: C1-O2-C3-N4 0°; N6-C7-N8-C9 -45°; C7-N8-C9-N10 72°; N8-C9-N10-N11 72°; C9-N10-N11-H20 -48°, 3.13

**C#C[C@@H]1[C@@H]2CCC[C@@H]2S[C@@H]1F**

- 1: differs in other angles, 0.00
- 2: differs in other angles, 0.90

**C[C@@H]1SCS[C@@H](B(O)O)[C@@]1(O)N(C)c1nnns1**

- 1: S5-C6-B7-O8 161°; C6-B7-O8-H26 177°; C6-B7-O9-H27 12°; C6-C10-O11-H28 55°; C6-C10-N12-C13 110°; hydrogen bond O11-H···N15 1.97 Å, 0.00
- 2: S5-C6-B7-O8 49°; C6-B7-O8-H26 175°; C6-B7-O9-H27 179°; C6-C10-O11-H28 -70°; C6-C10-N12-C13 -92°; C1 on C2 equatorial; B7 on C6 axial; O11 on C10 axial; N12 on C10 equatorial, 0.13
- 3: S5-C6-B7-O8 158°; C6-B7-O8-H26 178°; C6-B7-O9-H27 14°; C6-C10-O11-H28 22°; C6-C10-N12-C13 50°, 5.44
- 4: S5-C6-B7-O8 24°; C6-B7-O8-H26 -180°; C6-B7-O9-H27 -176°; C6-C10-O11-H28 -74°; C6-C10-N12-C13 71°, 5.68
- 5: S5-C6-B7-O8 -131°; C6-B7-O8-H26 -2°; C6-B7-O9-H27 2°; C6-C10-O11-H28 -13°; C6-C10-N12-C13 90°, 6.86